**Reaction enthalpies from bond strengths, calculated (isolated molecules, 298.15 K, bond dissociation enthalpies in kJ/mol, from a machine-learned potential, ±2 kJ/mol)**

CCCOC(=S)CC(F)(F)F + methane (C) → butane (CCCC) + OC(=S)CC(F)(F)F: ΔH -10.9 kJ/mol
  broken: C-O in CCCOC(=S)CC(F)(F)F 281.0, C-H in methane (C) 438.0
  formed: C-C in butane (CCCC) 373.9, O-H in OC(=S)CC(F)(F)F 356.0

O=C(CCC(=O)C1CO1)c1ccncc1 + hydrogen chloride (Cl) → O=C(Cl)CCC(=O)C1CO1 + pyridine (c1ccncc1): ΔH 15.4 kJ/mol
  broken: C-C in O=C(CCC(=O)C1CO1)c1ccncc1 408.3, Cl-H in hydrogen chloride (Cl) 431.1
  formed: C-Cl in O=C(Cl)CCC(=O)C1CO1 355.8, C-H in pyridine (c1ccncc1) 468.2

O=CCC(O)C(=O)O + hydrogen chloride (Cl) → O=CCC(O)(Cl)C(=O)O + hydrogen ([H][H]): ΔH 58.8 kJ/mol
  broken: C-H in O=CCC(O)C(=O)O 352.6, Cl-H in hydrogen chloride (Cl) 431.1
  formed: C-Cl in O=CCC(O)(Cl)C(=O)O 289.5, H-H in hydrogen ([H][H]) 435.4